**Geometry of C#C[C@@]1(C(=O)O)NC[C@@H]([C@@H](Cl)Nc2cnno2)[C@]1(C(C)=O)C(N)=O, C13H14ClN5O5 (computed, gas phase, Å, at the energy minimum)**

38
C#C[C@@]1(C(=O)O)NC[C@@H]([C@@H](Cl)Nc2cnno2)[C@]1(C(C)=O)C(N)=O C13H14ClN5O5
H -0.566 0.581 -3.003
H 1.868 1.476 1.893
C 0.859 -0.105 -0.739
N 2.876 -1.001 -1.894
C 0.471 -2.569 -1.487
C -1.033 0.548 -2.021
C -0.142 -1.330 -0.795
H -1.495 2.763 2.947
C 2.359 1.184 0.964
Cl -1.438 3.326 -0.238
O 0.191 -2.880 -2.608
C -2.089 1.870 2.941
H 0.509 1.922 -1.408
C -0.590 -1.778 0.539
N -1.837 0.830 0.696
C -0.805 1.663 0.238
H 3.409 1.017 1.188
H 2.852 -1.793 -1.277
H -0.130 1.899 1.055
N -1.289 -0.826 -1.554
C -2.332 0.956 1.949
H -1.476 -1.458 -2.322
C 1.762 -0.113 0.490
N -3.506 0.449 3.774
O 1.820 0.757 -2.811
C 1.883 -0.086 -1.943
C -0.070 1.110 -0.980
H 3.463 -1.055 -2.709
H 1.420 -2.850 0.131
O 1.346 -3.261 -0.749
O 2.067 -1.168 1.010
H -1.964 1.114 -2.052
H -1.394 -2.585 2.499
N -2.844 1.474 4.010
H -2.205 0.114 0.081
O -3.192 0.050 2.372
H 2.252 1.985 0.237
C -1.009 -2.227 1.575

Rotational constants (GHz): 0.369, 0.186, 0.161